Electron affinities of radicals (calculated, isolated molecules, 298.15 K, ±2 kJ/mol)

radical	anion	electron affinity (kJ/mol)
COc1ccncc1[O]	COc1ccncc1[O-]	237.2
CC(C)C1=NC(C(C)(C)C)=C[N]1	CC(C)c1nc(C(C)(C)C)c[n-]1	239.5
CC(C)C(O)C([O])CC1CC1	CC(C)C(O)C([O-])CC1CC1	255.7
CC(C)C([O])C(O)CC1CC1	CC(C)C([O-])C(O)CC1CC1	259.8
[O][SiH2]Cc1ccccc1	[O-][SiH2]Cc1ccccc1	338.1
Cc1cccc(C([O])=O)c1Cc1ccccc1	Cc1cccc(C(=O)[O-])c1Cc1ccccc1	357.6